A distorted molecule: computed positions (Å) and forces (kcal/mol/Å, ±0.2); atoms in the order of the SMILES, hydrogens last

# CC(=O)ON(C(=O)O)C1CC1

Energy above the relaxed shape: 76.1 kcal/mol

Positions:
C1 0.326 2.144 -2.375
C2 0.659 1.203 -1.264
O3 1.666 1.162 -0.621
O4 -0.395 0.340 -1.070
N5 -0.416 -0.382 0.019
C6 0.822 -1.550 -0.561
O7 1.193 -1.660 -1.697
O8 1.223 -2.341 0.453
C9 -0.200 -0.202 1.241
C10 -0.940 -1.086 2.194
C11 -1.566 0.189 1.719
H12 1.089 2.912 -2.434
H13 -0.653 2.588 -2.213
H14 0.289 1.583 -3.307
H15 1.835 -2.968 0.052
H16 0.656 0.352 1.598
H17 -0.560 -1.136 3.202
H18 -1.323 -2.011 1.795
H19 -1.627 1.023 2.400
H20 -2.366 0.114 1.000

Forces:
C1 1.8 -1.3 -2.9
C2 3.0 4.7 -1.2
O3 -2.4 -0.7 5.5
O4 -26.0 97.3 -32.2
N5 81.6 -244.3 -210.0
C6 -28.0 9.6 10.1
O7 -14.9 11.2 23.0
O8 -9.3 11.9 -4.9
C9 13.9 94.5 160.5
C10 -9.8 -1.2 -11.5
C11 -20.2 18.2 54.7
H12 0.2 -0.7 -0.5
H13 0.8 -0.6 0.4
H14 -0.1 0.4 -1.0
H15 3.2 -2.5 0.1
H16 4.2 0.9 7.4
H17 3.1 2.8 -1.8
H18 -0.3 -0.8 -0.6
H19 -3.9 -1.3 5.4
H20 3.2 2.0 -0.4